A distorted molecule: computed positions (Å) and forces (kJ/mol/Å, ±0.9); atoms in the order of the SMILES, hydrogens last

NC[C@@H](C=O)C[C@H]1CO1

Energy above the relaxed shape: 43.0 kJ/mol

atom,x (Å),y (Å),z (Å),Fx (kJ/mol/Å),Fy (kJ/mol/Å),Fz (kJ/mol/Å)
N1,1.562,0.725,1.125,0.1,4.9,-0.8
C2,0.413,1.440,0.578,6.4,1.6,3.3
C3,0.053,0.875,-0.794,23.4,-13.5,-36.8
C4,1.163,1.189,-1.772,167.6,-341.2,-388.4
O5,1.581,0.368,-2.725,-198.2,389.0,449.6
C6,-0.256,-0.618,-0.797,-4.3,-4.4,1.6
C7,-1.341,-0.987,0.167,-0.3,-0.9,2.0
C8,-1.361,-2.287,0.832,2.3,0.5,-1.8
O9,-0.944,-1.116,1.544,-0.4,-0.5,-0.5
H10,1.245,-0.153,1.515,-0.5,-3.0,1.4
H11,1.968,1.249,1.887,-0.6,-0.3,-0.9
H12,0.687,2.489,0.455,0.3,0.4,0.9
H13,-0.466,1.410,1.227,-2.2,-1.0,-2.3
H14,-0.824,1.429,-1.155,1.0,0.1,-1.6
H15,1.612,2.193,-1.658,5.2,-35.2,-25.8
H16,-0.541,-0.922,-1.804,1.4,1.0,0.9
H17,0.648,-1.174,-0.545,0.4,1.1,-1.6
H18,-2.291,-0.475,0.048,-0.5,0.4,0.2
H19,-0.569,-2.995,0.619,-0.6,1.4,0.1
H20,-2.300,-2.708,1.165,-0.9,-0.3,0.7